Computed heats of reaction (isolated molecules, 298.15 K, machine-learned potential, ±3 kJ/mol)

reaction: type, reaction enthalpy (kJ/mol), Gibbs energy of reaction (kJ/mol)
CC(=O)NCNC(=O)Cc1ccc(C#N)cc1 + ClCl (chlorine) -> CC(=O)NCNC(=O)C(Cl)c1ccc(C#N)cc1 + Cl (hydrogen chloride): chlorination of a saturated carbon, -106, -105
N#Cc1cnc(CN)nc1 + ClCl (chlorine) -> N#Cc1cnc(C(N)Cl)nc1 + Cl (hydrogen chloride): chlorination of a saturated carbon, -139, -134
N#Cc1cnc(CN)nc1 + ClCl (chlorine) -> N#Cc1cnc(CN)nc1Cl + Cl (hydrogen chloride): chlorination of the aromatic ring, -122, -119
NCc1cccc(OCS)c1 + ClCl (chlorine) -> NCc1cc(Cl)cc(OCS)c1 + Cl (hydrogen chloride): chlorination of the aromatic ring, -125, -122
NCc1cccc(OCS)c1 + ClCl (chlorine) -> NCc1ccc(Cl)c(OCS)c1 + Cl (hydrogen chloride): chlorination of the aromatic ring, -112, -111
Cc1ccc(CC(=O)OC(C)C)cc1 + ClCl (chlorine) -> Cc1ccc(C(Cl)C(=O)OC(C)C)cc1 + Cl (hydrogen chloride): chlorination of a saturated carbon, -108, -105
Cc1ccc(CC(=O)OC(C)C)cc1 + C (methane) -> CC(C)OC=O + CCc1ccc(C)cc1: exchange of groups with methane, 38, 26
C[Si](C)(C)CC=CCc1ccccc1 + C (methane) -> C=CCc1ccccc1 (allylbenzene) + CC[Si](C)(C)C: exchange of groups with methane, 32, 19
C[Si](C)(C)CC=CCc1ccccc1 + Cl (hydrogen chloride) -> C[Si](C)(C)CCC(Cl)Cc1ccccc1: addition of hydrogen chloride to the C=C bond, -61, -15
O=CC1CCCC(N[N+](=O)[O-])C1 + OO (hydrogen peroxide) -> O=C(O)C1CCCC(N[N+](=O)[O-])C1 + O (water): oxidation of the C(=O)-H group with hydrogen peroxide, -369, -363
O=CC1CCCC(N[N+](=O)[O-])C1 + ClCl (chlorine) -> O=CC1CCCC(N[N+](=O)[O-])C1Cl + Cl (hydrogen chloride): chlorination of a saturated carbon, -123, -120